Conformers of Cc1ccc(N2C[C@H]2CC#N)cc1, computed (gas phase, atoms numbered as in the SMILES, hydrogens last, ±0.4 kJ/mol)

conformer: shape | relative energy (kJ/mol)
- 1: C4-C5-N6-C7 133°; C7-C8-C9-C10 151° | 0.0
- 2: C4-C5-N6-C7 -54°; C7-C8-C9-C10 -88° | 1.8
- 3: C4-C5-N6-C7 41°; C7-C8-C9-C10 160° | 7.8
- 4: C4-C5-N6-C7 -144°; C7-C8-C9-C10 -88° | 8.1
- 5: C4-C5-N6-C7 40°; C7-C8-C9-C10 -89° | 8.1